Distorted molecules, calculated forces (hartree/bohr, ±0.00018) and positions (bohr). Atoms in the order of the SMILES, hydrogens last

**OB(O)[C@H]1N[C@@H]1Cl**

Energy above the relaxed shape: 0.3196 hartree

atom  Fx (hartree/bohr)  Fy (hartree/bohr)  Fz (hartree/bohr)  x (bohr)  y (bohr)  z (bohr)
O1    -0.0684            0.1011             0.1456             -3.131    1.289     -1.944
B2    -0.0361            0.2438             0.7502             -1.056    -0.023    -2.357
O3    0.3071             -0.2539            -0.5827            -0.884    -0.536    -4.208
C4    0.0893             -0.0675            -0.1285            0.869     0.256     0.213
N5    -0.0842            -0.0128            0.0299             0.435     1.596     2.344
C6    -0.1084            0.0180             -0.0031            0.733     -1.317    2.426
Cl7   0.0317             -0.0224            0.0206             3.259     -2.327    3.938
H8    -0.0196            -0.0512            -0.0876            -2.832    2.358     0.042
H9    -0.1845            -0.0126            -0.1821            -2.010    -0.646    -5.233
H10   -0.0215            0.0209             -0.0030            2.940     -0.071    -0.341
H11   0.0544             0.0298             0.0244             1.859     2.137     3.290
H12   0.0402             0.0067             0.0163             -1.224    -2.251    2.556

**C=C[C@H](CO)N/C=C/Cl**

Energy above the relaxed shape: 0.1388 hartree

atom  Fx (hartree/bohr)  Fy (hartree/bohr)  Fz (hartree/bohr)  x (bohr)  y (bohr)  z (bohr)
C1    -0.0746            0.0766             -0.1811            -0.246    3.888     -2.230
C2    0.0293             -0.1152            0.1562             0.335     2.759     -0.338
C3    0.0650             0.0349             -0.0564            -0.823    0.295     0.878
C4    -0.0826            0.0178             0.0888             -1.781    0.867     3.297
O5    0.0600             -0.0287            -0.0252            -3.187    -1.333    4.393
N6    0.0040             -0.0526            -0.0735            1.088     -1.617    1.219
C7    -0.2236            0.2067             -0.1543            2.549     -2.821    -0.804
C8    0.1004             -0.0623            0.0990             1.502     -2.626    -3.427
Cl9   -0.0028            0.0099             0.0140             2.637     -4.640    -5.829
H10   -0.0138            -0.0147            0.0009             0.804     5.578     -2.887
H11   0.0167             0.0222             0.0049             -1.836    3.039     -3.381
H12   0.0361             0.0097             0.0341             1.899     3.465     0.574
H13   -0.0047            -0.0180            -0.0068            -2.358    -0.210    -0.346
H14   0.0189             -0.0046            0.0019             -3.413    2.204     3.066
H15   -0.0035            -0.0155            -0.0240            -0.548    1.745     4.816
H16   -0.0357            0.0474             0.0154             -2.034    -2.880    3.938
H17   0.0275             0.0266             0.0585             2.414     -1.396    2.414
H18   0.1301             -0.1840            0.0628             3.382     -4.208    -0.344
H19   -0.0467            0.0437             -0.0151            0.068     -1.561    -4.049

**O=C(/C=C\B(O)O)OCc1cccs1**

Energy above the relaxed shape: 0.0092 hartree

atom  Fx (hartree/bohr)  Fy (hartree/bohr)  Fz (hartree/bohr)  x (bohr)  y (bohr)  z (bohr)
O1    -0.0006            0.0305             -0.0088            -1.194    3.350     -0.307
C2    0.0085             -0.0543            0.0073             -1.392    1.358     0.727
C3    -0.0127            0.0373             -0.0045            -3.400    0.391     2.425
C4    0.0174             -0.0056            -0.0069            -5.397    1.798     3.179
B5    -0.0161            0.0014             0.0086             -6.186    4.600     2.683
O6    0.0042             -0.0208            0.0055             -8.350    5.322     3.913
O7    0.0353             -0.0017            -0.0235            -5.050    6.297     1.224
O8    -0.0029            0.0179             -0.0045            0.306     -0.548    0.328
C9    -0.0293            -0.0337            -0.0152            2.375     0.155     -1.385
C10   -0.0008            0.0102             -0.0126            3.977     -2.139    -1.663
C11   0.0000             -0.0092            0.0047             4.275     -3.521    -3.840
C12   0.0088             -0.0115            0.0073             6.036     -5.520    -3.493
C13   0.0027             -0.0018            -0.0125            7.045     -5.590    -1.080
S14   -0.0013            0.0011             0.0064             5.891     -3.185    0.709
H15   0.0068             -0.0193            0.0032             -3.258    -1.496    3.040
H16   -0.0114            -0.0073            0.0097             -6.659    0.803     4.383
H17   -0.0032            0.0163             -0.0039            -8.776    7.015     3.556
H18   -0.0216            0.0111             0.0109             -3.498    5.552     0.421
H19   0.0070             -0.0011            0.0164             1.568     0.681     -3.261
H20   0.0157             0.0272             0.0094             3.328     1.662     -0.545
H21   0.0044             0.0026             0.0063             3.197     -3.240    -5.571
H22   -0.0026            0.0060             0.0023             6.544     -6.926    -4.906
H23   -0.0083            0.0049             -0.0058            8.465     -6.861    -0.287

**O=C(CO)c1ccc([N+](=O)[O-])cc1**

Energy above the relaxed shape: 0.0825 hartree

atom  Fx (hartree/bohr)  Fy (hartree/bohr)  Fz (hartree/bohr)  x (bohr)  y (bohr)  z (bohr)
O1    -0.1002            -0.0707            0.0337             -5.359    -0.779    -0.300
C2    0.0717             0.0915             -0.0685            -3.650    0.469     -0.741
C3    0.0221             -0.0539            0.0628             -4.149    2.888     -2.611
O4    -0.0075            0.0702             -0.0575            -6.649    3.021     -2.924
C5    0.0056             0.0803             -0.0457            -1.083    -0.186    0.050
C6    0.0164             0.0188             -0.0192            0.991     1.371     -0.724
C7    -0.1275            -0.0161            -0.0044            3.528     0.728     -0.016
C8    0.0709             0.0071             0.0109             3.649     -1.401    1.414
N9    -0.0101            0.1580             -0.1273            6.362     -2.113    2.378
O10   0.0204             -0.1436            0.1087             6.517     -3.812    3.604
O11   -0.0362            -0.0216            0.0149             8.172     -0.732    1.577
C12   -0.0576            -0.0390            0.0325             1.728     -2.861    2.120
C13   0.0769             -0.0641            0.0385             -0.845    -2.210    1.442
H14   0.0057             0.0200             0.0022             -3.422    4.440     -1.546
H15   0.0022             0.0001             -0.0188            -3.023    2.566     -4.253
H16   -0.0197            -0.0514            0.0328             -7.678    1.866     -2.183
H17   0.0070             -0.0412            0.0350             0.656     3.124     -2.079
H18   0.0715             0.0449             -0.0212            4.912     1.836     -0.566
H19   0.0002             0.0131             -0.0153            2.052     -4.478    3.421
H20   -0.0117            -0.0025            0.0059             -2.339    -3.478    1.871